Conformers of C(/Cc1ccccc1)=C(/c1cccs1)C1CC1, computed (isolated molecules, atoms numbered as in the SMILES, hydrogens last, from a machine-learned potential, ±0.004 eV)

conformer: shape, energy above the lowest (eV)
1: C9-C1-C2-C3 106°; C1-C2-C3-C4 -28°; C1-C9-C10-C11 -39°; C1-C9-C15-C16 -24°, 0.000
2: C9-C1-C2-C3 129°; C1-C2-C3-C4 105°; C1-C9-C10-C11 41°; C1-C9-C15-C16 21°, 0.016
3: C9-C1-C2-C3 116°; C1-C2-C3-C4 115°; C1-C9-C10-C11 59°; C1-C9-C15-C16 -99°, 0.073
4: C9-C1-C2-C3 113°; C1-C2-C3-C4 -34°; C1-C9-C10-C11 124°; C1-C9-C15-C16 24°, 0.081
5: C9-C1-C2-C3 58°; C1-C2-C3-C4 57°; C1-C9-C10-C11 62°; C1-C9-C15-C16 22°, 0.087